**Computed conformers (gas phase, atoms numbered as in the SMILES, hydrogens last, ±0.1 kcal/mol)**

CCOc1ccnc2c1SCC[C@@H]2C(N)=O

conformer: shape | energy above the lowest (kcal/mol)
1: C1-C2-O3-C4 -179°; C2-O3-C4-C5 0°; C12-C13-C14-N15 178°; C13-C14-N15-H29 11°; hydrogen bond N15-H···N7 2.11 Å | 0.00
2: C1-C2-O3-C4 180°; C2-O3-C4-C5 -1°; C12-C13-C14-N15 172°; C13-C14-N15-H29 26°; hydrogen bond N15-H···N7 2.00 Å | 3.03

FC/C=C/C=N\C(F)F

1: F1-C2-C3-C4 2°; C3-C4-C5-N6 179°; C5-N6-C7-F8 65° | 0.00
2: F1-C2-C3-C4 -129°; C3-C4-C5-N6 -179°; C5-N6-C7-F8 -178° | 0.79
3: F1-C2-C3-C4 2°; C3-C4-C5-N6 42°; C5-N6-C7-F8 152° | 2.32
4: F1-C2-C3-C4 -126°; C3-C4-C5-N6 -41°; C5-N6-C7-F8 91° | 3.49
5: F1-C2-C3-C4 -1°; C3-C4-C5-N6 66°; C5-N6-C7-F8 58° | 5.87

FC/C=C\C=N\C(F)F

1: F1-C2-C3-C4 175°; C3-C4-C5-N6 6°; C5-N6-C7-F8 11° | 0.00
2: F1-C2-C3-C4 133°; C3-C4-C5-N6 177°; C5-N6-C7-F8 128° | 0.34
3: F1-C2-C3-C4 -2°; C3-C4-C5-N6 179°; C5-N6-C7-F8 -131° | 0.38
4: F1-C2-C3-C4 136°; C3-C4-C5-N6 177°; C5-N6-C7-F8 -127° | 0.47

SC/C=C/Oc1ccccc1

1: H12-S1-C2-C3 -55°; S1-C2-C3-C4 115°; C3-C4-O5-C6 -154°; C4-O5-C6-C7 27° | 0.00
2: H12-S1-C2-C3 -56°; S1-C2-C3-C4 119°; C3-C4-O5-C6 -3°; C4-O5-C6-C7 103° | 0.53
3: H12-S1-C2-C3 166°; S1-C2-C3-C4 114°; C3-C4-O5-C6 152°; C4-O5-C6-C7 154° | 0.78
4: H12-S1-C2-C3 68°; S1-C2-C3-C4 115°; C3-C4-O5-C6 150°; C4-O5-C6-C7 -28° | 0.84
5: H12-S1-C2-C3 68°; S1-C2-C3-C4 -2°; C3-C4-O5-C6 -151°; C4-O5-C6-C7 26° | 0.96